Geometry (computed, gas phase, Å, at the energy minimum)

19
C7H9NOS
H -1.3047 -2.3158 1.0385
O -1.1531 0.2167 2.6735
H 1.1157 -0.7046 1.2512
H 1.9983 -0.4493 -1.1733
C -0.0371 0.2062 -0.9259
H 0.5813 -1.7091 2.3920
H 2.6652 2.0680 -1.5904
H 0.5665 3.6416 -1.4521
N 0.5981 -1.5658 1.3897
H -0.2907 -1.8914 -1.1065
S -0.8564 1.7184 -0.9850
C -0.7650 -1.0584 -0.5899
C 1.6607 1.7332 -1.3842
C -0.7539 -1.3760 0.9126
H -1.7982 -1.0020 -0.9365
C 1.3013 0.3755 -1.1597
C 0.5876 2.5739 -1.3173
H -2.5633 -0.1238 1.2830
C -1.5523 -0.3374 1.6804

Structure: N[C@@H](C=O)Cc1cccs1

30
C14H16
H 1.4078 -1.6094 -0.1724
H -0.0825 -0.8795 -1.9643
C -0.5596 -0.5164 2.3566
C -1.4391 0.8028 -2.1909
C 1.7787 -1.9429 1.9105
H 2.6892 -2.4968 1.7297
H -1.2988 1.8779 -2.0772
C 1.3388 -1.7307 3.2112
H -1.4580 0.0590 2.5341
C -0.2938 0.0684 -1.4571
C 1.0229 2.0593 -0.5107
H -2.9039 -0.2846 0.6934
C 0.1659 -1.0131 3.4300
C 1.0527 -1.4435 0.8346
H 0.9606 1.7380 0.5303
H 1.9073 -2.1110 4.0479
H 2.9266 1.1298 -2.2105
H 1.9436 2.6228 -0.6445
C -2.2404 -0.0565 -0.1299
C -0.1327 -0.7320 1.0409
H -3.4617 1.1927 -1.4215
H -1.4398 0.5841 -3.2567
H 1.9821 -0.3297 -2.8423
H 0.1794 2.7280 -0.6874
C 0.9828 0.8722 -1.4268
H -0.1781 -0.8340 4.4391
C -2.7334 0.3832 -1.4779
C -0.9112 -0.2291 -0.0993
C 2.0194 0.5408 -2.2000
H -3.2249 -0.4498 -1.9887

Structure: C=C(C)[C@@H]1CCC=C1c1ccccc1

28
C9H17NS
N -0.3281 1.9778 -0.2305
H 1.7697 0.7603 0.9761
H -1.2545 0.8869 1.3318
C -2.9301 2.9259 -0.0144
H 0.3795 -3.3615 -0.8557
C 1.3863 -3.1694 -0.5129
C 0.5855 -0.7605 0.0271
H -0.6415 1.5607 -2.2355
H 0.2395 -0.7860 -2.1041
H -3.5035 3.8504 -0.0661
H -0.0902 2.1264 1.8221
H 2.6691 -1.4098 -0.1643
C 1.5873 -2.9631 0.9661
H 2.1598 -3.6829 -1.0625
H -3.0617 2.4889 0.9729
C -0.2846 1.3479 1.0868
C 0.7984 0.2808 1.1208
H -3.2963 2.2458 -0.7804
S -1.2127 3.4114 -0.3114
C 1.6752 -1.7983 0.0243
H 2.4963 -3.3382 1.4110
C 0.4683 -0.0592 -1.3220
H -1.5885 0.5400 -1.1424
H 1.4260 0.4046 -1.5704
C -0.6068 1.0157 -1.2939
H 0.7137 -3.0198 1.6001
H 0.8086 -0.2003 2.1006
H -0.3645 -1.2743 0.2270

Structure: CSN1CCC(C2CC2)CC1